**Bond lengths and angles, computed (gas phase, atoms numbered as in the SMILES, hydrogens last)**

**CC(C)(C)[C@@H]1COC(=O)[C@H]1C(=O)O**

bond     length (Å)
C1-C2    1.527
C2-C3    1.529
C2-C4    1.529
C2-C5    1.543
C5-C6    1.539
C6-O7    1.444
O7-C8    1.330
C8=O9    1.206
C8-C10   1.515
C10-C11  1.529
C11=O12  1.198
C11-O13  1.334
C10-C5   1.524
C1-H14   1.089
C1-H15   1.090
C1-H16   1.090
C3-H17   1.090
C3-H18   1.091
C3-H19   1.090
C4-H20   1.091
C4-H21   1.091
C4-H22   1.090
C5-H23   1.091
C6-H24   1.086
C6-H25   1.087
C10-H26  1.093
O13-H27  0.976

angle      value (degrees)
C1-C2-C3   108.8
C1-C2-C4   108.8
C1-C2-C5   109.3
C3-C2-C4   109.2
C3-C2-C5   112.6
C4-C2-C5   108.0
C2-C5-C6   113.7
C2-C5-C10  116.2
C6-C5-C10  103.2
C5-C6-O7   107.8
C6-O7-C8   111.4
O7-C8-O9   123.1
O7-C8-C10  111.0
O9-C8-C10  125.9

**C=C[C@@H](C[C@H](C=C)[N+](=O)[O-])C(C)=O**

bond     length (Å)
C1=C2    1.331
C2-C3    1.504
C3-C4    1.528
C4-C5    1.527
C5-C6    1.492
C6=C7    1.331
C5-N8    1.510
N8=O9    1.220
N8-O10   1.223
C3-C11   1.529
C11-C12  1.501
C11=O13  1.212
C1-H14   1.082
C1-H15   1.080
C2-H16   1.085
C3-H17   1.093
C4-H18   1.090
C4-H19   1.091
C5-H20   1.086
C6-H21   1.082
C7-H22   1.080
C7-H23   1.082
C12-H24  1.091
C12-H25  1.085
C12-H26  1.090

angle       value (degrees)
C1-C2-C3    124.2
C2-C3-C4    110.3
C2-C3-C11   107.6
C4-C3-C11   111.5
C3-C4-C5    114.1
C4-C5-C6    112.6
C4-C5-N8    107.0
C6-C5-N8    109.9
C5-C6-C7    122.1
C5-N8-O9    117.8
C5-N8-O10   117.0
O9-N8-O10   125.1
C3-C11-C12  116.3
C3-C11-O13  120.7

**N[C@@H](CC1CC1)C(=O)O**

bond    length (Å)
N1-C2   1.464
C2-C3   1.529
C3-C4   1.505
C4-C5   1.499
C5-C6   1.503
C2-C7   1.527
C7=O8   1.200
C7-O9   1.337
C6-C4   1.509
N1-H10  1.011
N1-H11  1.011
C2-H12  1.093
C3-H13  1.094
C3-H14  1.090
C4-H15  1.083
C5-H16  1.079
C5-H17  1.080
C6-H18  1.079
C6-H19  1.081
O9-H20  0.977

angle     value (degrees)
N1-C2-C3  110.7
N1-C2-C7  109.8
C3-C2-C7  107.8
C2-C3-C4  113.0
C3-C4-C5  119.2
C3-C4-C6  120.4
C5-C4-C6  60.0
C4-C5-C6  60.4
C5-C6-C4  59.7
C2-C7-O8  122.8
C2-C7-O9  114.3
O8-C7-O9  123.0

**CO[C@@]1(/C=N/O)C[C@@H]2CCC[C@@H]2c2ccncc21**

bond     length (Å)
C1-O2    1.415
O2-C3    1.431
C3-C4    1.509
C4=N5    1.270
N5-O6    1.402
C3-C7    1.527
C7-C8    1.521
C8-C9    1.549
C9-C10   1.539
C10-C11  1.525
C11-C12  1.535
C12-C13  1.503
C13:C14  1.396
C14:C15  1.383
C15:N16  1.337
N16:C17  1.331
C17:C18  1.399
C18-C3   1.517
C12-C8   1.537
C18:C13  1.396
C1-H19   1.094
C1-H20   1.086
C1-H21   1.091
C4-H22   1.089
O6-H23   0.960
C7-H24   1.093
C7-H25   1.092
C8-H26   1.088
C9-H27   1.091
C9-H28   1.089
C10-H29  1.091
C10-H30  1.089
C11-H31  1.089
C11-H32  1.093
C12-H33  1.094
C14-H34  1.082
C15-H35  1.083
C17-H36  1.081

angle      value (degrees)
C1-O2-C3   115.2
O2-C3-C4   107.9
O2-C3-C7   104.7
O2-C3-C18  111.4
C4-C3-C7   107.0
C4-C3-C18  115.1
C7-C3-C18  110.1
C3-C4-N5   122.2
C4-N5-O6   110.6
C3-C7-C8   112.3
C7-C8-C9   111.3
C7-C8-C12  110.3
C9-C8-C12  105.1
C8-C9-C10  106.2

**CO[C@@]1(/C=N/O)C[C@H]2CCC[C@H]2c2ccncc21**

bond     length (Å)
C1-O2    1.417
O2-C3    1.432
C3-C4    1.511
C4=N5    1.271
N5-O6    1.402
C3-C7    1.522
C7-C8    1.525
C8-C9    1.550
C9-C10   1.538
C10-C11  1.525
C11-C12  1.535
C12-C13  1.502
C13:C14  1.396
C14:C15  1.384
C15:N16  1.338
N16:C17  1.331
C17:C18  1.399
C18-C3   1.516
C12-C8   1.538
C18:C13  1.393
C1-H19   1.092
C1-H20   1.086
C1-H21   1.091
C4-H22   1.088
O6-H23   0.960
C7-H24   1.090
C7-H25   1.094
C8-H26   1.089
C9-H27   1.091
C9-H28   1.088
C10-H29  1.092
C10-H30  1.089
C11-H31  1.089
C11-H32  1.093
C12-H33  1.095
C14-H34  1.082
C15-H35  1.082
C17-H36  1.082

angle      value (degrees)
C1-O2-C3   115.2
O2-C3-C4   107.1
O2-C3-C7   111.7
O2-C3-C18  105.1
C4-C3-C7   113.8
C4-C3-C18  108.3
C7-C3-C18  110.4
C3-C4-N5   121.3
C4-N5-O6   110.7
C3-C7-C8   113.5
C7-C8-C9   111.0
C7-C8-C12  111.3
C9-C8-C12  105.0
C8-C9-C10  106.2

**CN(C)[C@@H]1CCC[C@@H]2CC[C@@H]2C[C@@H]1CCO**

bond     length (Å)
C1-N2    1.461
N2-C3    1.460
N2-C4    1.479
C4-C5    1.540
C5-C6    1.527
C6-C7    1.531
C7-C8    1.525
C8-C9    1.549
C9-C10   1.541
C10-C11  1.544
C11-C12  1.517
C12-C13  1.535
C13-C14  1.536
C14-C15  1.524
C15-O16  1.410
C13-C4   1.538
C11-C8   1.570
C1-H17   1.088
C1-H18   1.100
C1-H19   1.085
C3-H20   1.100
C3-H21   1.086
C3-H22   1.088
C4-H23   1.101
C5-H24   1.090
C5-H25   1.089
C6-H26   1.094
C6-H27   1.092
C7-H28   1.095
C7-H29   1.094
C8-H30   1.092
C9-H31   1.089
C9-H32   1.089
C10-H33  1.091
C10-H34  1.088
C11-H35  1.094
C12-H36  1.094
C12-H37  1.094
C13-H38  1.094
C14-H39  1.093
C14-H40  1.095
C15-H41  1.098
C15-H42  1.090
O16-H43  0.977

angle       value (degrees)
C1-N2-C3    107.2
C1-N2-C4    111.6
C3-N2-C4    110.3
N2-C4-C5    111.2
N2-C4-C13   114.0
C5-C4-C13   110.9
C4-C5-C6    114.0
C5-C6-C7    115.2
C6-C7-C8    116.3
C7-C8-C9    112.9
C7-C8-C11   117.8
C9-C8-C11   87.9
C8-C9-C10   89.4
C9-C10-C11  89.1